# Enthalpies of homolysis of NC(=O)CCCCc1ccccc1, calculated (isolated molecules, 298.15 K, machine-learned potential, ±2 kJ/mol)

| bond | radicals formed | enthalpy of homolysis (kJ/mol) |
| --- | --- | --- |
| C-C | [CH2]CCC(N)=O + benzyl radical, [CH2]c1ccccc1 | 326 |
| C-C | [CH2]C(N)=O + [CH2]CCc1ccccc1 | 362 |
| C-H | NC(=O)CCC[CH]c1ccccc1 + hydrogen atom, [H] | 363 |
| C-C | N[C]=O + [CH2]CCCc1ccccc1 | 366 |
| C-C | [CH2]CC(N)=O + [CH2]Cc1ccccc1 | 377 |
| C-H | NC(=O)[CH]CCCc1ccccc1 + hydrogen atom, [H] | 395 |
| C-H | NC(=O)CC[CH]Cc1ccccc1 + hydrogen atom, [H] | 408 |
| C-H | NC(=O)C[CH]CCc1ccccc1 + hydrogen atom, [H] | 410 |
| C-N | amino radical, [NH2] + O=[C]CCCCc1ccccc1 | 412 |
| C-C | [CH2]CCCC(N)=O + phenyl radical, [c]1ccccc1 | 431 |
| N-H | [NH]C(=O)CCCCc1ccccc1 + hydrogen atom, [H] | 469 |
| C-H | NC(=O)CCCCc1c[c]ccc1 + hydrogen atom, [H] | 469 |
| C-H | NC(=O)CCCCc1[c]cccc1 + hydrogen atom, [H] | 469 |
| C-H | NC(=O)CCCCc1cc[c]cc1 + hydrogen atom, [H] | 471 |